# Computed electron affinities of radicals (gas phase, 298.15 K, ±2 kJ/mol)

radical,anion,electron affinity (kJ/mol)
FC(F)(F)C1=N[N]CC1,FC(F)(F)C1=N[N-]CC1,198
[C]#CCC(=O)OCCC,[C-]#CCC(=O)OCCC,311
C#C[CH]C(=O)OCCC,C#C[CH-]C(=O)OCCC,198